## Enthalpies of isomers, calculated (isolated molecules, 298.15 K)

### C11H12O2 (±2 kJ/mol)

isomer: ΔH relative to the lowest isomer listed (kJ/mol)
C[C@@H]1C[C@H](c2ccccc2)C(=O)O1: 0.0
COC(=O)/C=C/c1ccc(C)cc1: 53.5
O=C=C(Cc1ccco1)C1CCC1: 273.1

### C8H9NO (±0.8 kJ/mol)

C=CCC(=O)/C=C/CC#N: 0.0
C=CCC(=O)/C=C\CC#N: 6.3

### C8H17NOS (±0.9 kJ/mol)

CN[C@@H]1[C@@H](CCCO)[C@H]1SC: 0.0
CN[C@@H]1[C@@H](CCCO)[C@@H]1SC: 3.0
CN[C@@H]1[C@H](CCCO)[C@H]1SC: 4.0
CN[C@@H]1[C@H](CCCO)[C@@H]1SC: 8.8

### C6H12OSi (±1.5 kJ/mol)

C[Si](C)(C)CC=C=O: 0.0
C[Si](C)(C)[C@@H]1CC1=O: 61.4
C=C(C)CC(=O)C[SiH3]: 83.7
[SiH3][C@@H]1O[C@H]1C1CCC1: 240.5